**Bond dissociation enthalpies, calculated (gas phase, 298.15 K, from a machine-learned potential, ±0.5 kcal/mol)**

C=C(C)CC(=O)CC(O)OC

bond	radicals formed	bond dissociation enthalpy (kcal/mol)
C-C	[CH2]C(=C)C + COC(O)C[C]=O	71.8
C-H	C=C(C)[CH]C(=O)CC(O)OC + hydrogen atom, [H]	82.1
C-C	[CH2]C(=O)CC(=C)C + CO[CH]O	84.8
C-O	C=C(C)CC(=O)CC([O])O + methyl radical, [CH3]	85.2
C-C	C=C(C)C[C]=O + [CH2]C(O)OC	86.2
C-H	[CH2]C(=C)CC(=O)CC(O)OC + hydrogen atom, [H]	88.5
C-O	C=C(C)CC(=O)C[CH]O + methoxy radical, C[O]	89.4
C-C	C=[C]C + [CH2]C(=O)CC(O)OC	92.1
C-H	C=C(C)CC(=O)[CH]C(O)OC + hydrogen atom, [H]	95.7
C-H	C=C(C)CC(=O)C[C](O)OC + hydrogen atom, [H]	95.8
C-H	[CH2]OC(O)CC(=O)CC(=C)C + hydrogen atom, [H]	97.1
C-C	C=[C]CC(=O)CC(O)OC + methyl radical, [CH3]	99.1
C-O	C=C(C)CC(=O)C[CH]OC + hydroxyl radical, [OH]	100.3
O-H	C=C(C)CC(=O)CC([O])OC + hydrogen atom, [H]	106.6
C-H	[CH]=C(C)CC(=O)CC(O)OC + hydrogen atom, [H]	111.7

NC(Br)C(=O)NCS

bond	radicals formed	bond dissociation enthalpy (kcal/mol)
C-Br	N[CH]C(=O)NCS + bromine atom, [Br]	59.2
C-S	[CH2]NC(=O)C(N)Br + sulfanyl radical, [SH]	69.0
C-N	amino radical, [NH2] + O=C([CH]Br)NCS	85.1
C-C	N[CH]Br + O=[C]NCS	85.8
C-H	N[C](Br)C(=O)NCS + hydrogen atom, [H]	85.8
S-H	NC(Br)C(=O)NC[S] + hydrogen atom, [H]	88.6
C-N	[NH]C(=O)C(N)Br + [CH2]S	91.4
C-H	NC(Br)C(=O)N[CH]S + hydrogen atom, [H]	92.5
C-N	NC(Br)[C]=O + [NH]CS	99.8
N-H	[NH]C(Br)C(=O)NCS + hydrogen atom, [H]	103.8
N-H	NC(Br)C(=O)[N]CS + hydrogen atom, [H]	107.5

C=CC1CCC1B(O)O

bond	radicals formed	bond dissociation enthalpy (kcal/mol)
C-H	C=C[C]1CCC1B(O)O + hydrogen atom, [H]	83.2
C-H	C=CC1CC[C]1B(O)O + hydrogen atom, [H]	91.9
C-H	C=CC1C[CH]C1B(O)O + hydrogen atom, [H]	100.3
C-H	C=CC1[CH]CC1B(O)O + hydrogen atom, [H]	101.0
C-C	vinyl radical, [CH]=C + OB(O)C1[CH]CC1	101.9
C-B	C=CC1[CH]CC1 + O[B]O	103.6
C-H	C=[C]C1CCC1B(O)O + hydrogen atom, [H]	107.9
C-H	[CH]=CC1CCC1B(O)O + hydrogen atom, [H]	111.5
O-H	C=CC1CCC1B([O])O + hydrogen atom, [H]	114.0
B-O	C=CC1CCC1[B]O + hydroxyl radical, [OH]	150.0